Heats of reaction, calculated (isolated molecules, 298.15 K, from a machine-learned potential, ±0.03 eV)

reaction                                                                                       type                                             heat of reaction (eV)
c1ccc(Cc2ncco2)cc1 + chlorine (ClCl) = ClC(c1ccccc1)c1ncco1 + hydrogen chloride (Cl)           chlorination of a saturated carbon               -1.113
c1ccc(Cc2ncco2)cc1 + nitric acid (O[N+](=O)[O-]) = O=[N+]([O-])c1coc(Cc2ccccc2)n1 + water (O)  nitration of the aromatic ring with nitric acid  -1.098
c1ccc(Cc2ncco2)cc1 + methane (C) = toluene (Cc1ccccc1) + Cc1ncco1                              exchange of groups with methane                  0.068
c1ccc(Cc2ncco2)cc1 + chlorine (ClCl) = Clc1ccccc1Cc1ncco1 + hydrogen chloride (Cl)             chlorination of the aromatic ring                -1.259